Calculated reaction thermochemistry (gas phase, 298.15 K, ±1 kcal/mol):

reaction	type	ΔH (kcal/mol)
CC(C)(C)c1cccc(S(=O)(=O)NCCO)c1 + chlorine, ClCl ⇌ CC(C)(C)c1cccc(S(=O)(=O)NC(Cl)CO)c1 + hydrogen chloride, Cl	chlorination of a saturated carbon	-32.0